Isomers (calculated, isolated molecules, 298.15 K):

C10H16F3N (±0.2 kcal/mol)

isomer: ΔH relative to the lowest isomer listed (kcal/mol)
C=C[C@@H](N/C=C\C(C)(C)C)C(F)(F)F: 2.2
C=C[C@@H](N/C=C/C(C)(C)C)C(F)(F)F: 0.0

C17H21N5OS (±1 kcal/mol)

C=CC[C@@H](c1cc(SC)nnc1/C=N/c1ccon1)[C@H]1CCNC1: 46.2
CN[C@@H]1Cc2c(C)ccc(/C=C(/NO)c3cnccn3)c2SCN1: 13.6
CNc1c(NCc2cccnn2)csc1NC(=O)[C@@]12CCC[C@@H]1C2: 0.0

C12H13NO2 (±0.2 kcal/mol)

C=C(C)/C=C\C(=O)OCc1ccncc1: 6.2
C=C(C)/C=C/C(=O)OCc1ccncc1: 0.0

C9H19OPS (±0.5 kcal/mol)

C[C@@H](O[C@@H]1CCCCS1)P(C)C: 16.3
CS[C@@H]1CC[C@@H](O)[C@H](P(C)C)C1: 8.5
CP(C)CC(=O)SCC(C)(C)C: 0.0